# Calculated conformers (isolated molecules, atoms numbered as in the SMILES, hydrogens last, ±0.004 eV)

## O=C(N[C@@H]1C[C@H](CO)NCC[C@]1(CCO)[N+](=O)[O-])c1cnco1

{"conformer": "1", "shape": "O1-C2-N3-C4 -3°; C2-N3-C4-C5 -131°; C5-C6-C7-O8 58°; C6-C7-O8-H31 77°; C11-C12-C13-C14 60°; hydrogen bond O15-H···O1 2.16 Å", "relative_energy_ev": 0.000}
{"conformer": "2", "shape": "O1-C2-N3-C4 -3°; C2-N3-C4-C5 -105°; C5-C6-C7-O8 -61°; C6-C7-O8-H31 -170°; C11-C12-C13-C14 68°; hydrogen bond N3-H···O17 2.19 Å", "relative_energy_ev": 0.002}
{"conformer": "3", "shape": "O1-C2-N3-C4 -2°; C2-N3-C4-C5 -125°; C5-C6-C7-O8 -67°; C6-C7-O8-H31 76°; C11-C12-C13-C14 -45°", "relative_energy_ev": 0.009}
{"conformer": "4", "shape": "O1-C2-N3-C4 2°; C2-N3-C4-C5 -131°; C5-C6-C7-O8 53°; C6-C7-O8-H31 175°; C11-C12-C13-C14 -53°", "relative_energy_ev": 0.015}
{"conformer": "5", "shape": "O1-C2-N3-C4 4°; C2-N3-C4-C5 -128°; C5-C6-C7-O8 177°; C6-C7-O8-H31 171°; C11-C12-C13-C14 -52°", "relative_energy_ev": 0.077}

## O=C(N[C@@H]1C[C@H](Cl)CCN1C#CCl)[C@@H]1CCN1CCO

{"conformer": "1", "shape": "O1-C2-N3-C4 7°; C2-N3-C4-C5 -135°; O1-C2-C14-C15 -77°; C16-N17-C18-C19 -96°; N17-C18-C19-O20 -66°; hydrogen bond N3-H···N17 2.17 Å", "relative_energy_ev": 0.000}
{"conformer": "2", "shape": "O1-C2-N3-C4 -11°; C2-N3-C4-C5 -72°; O1-C2-C14-C15 -90°; C16-N17-C18-C19 -177°; N17-C18-C19-O20 -63°; hydrogen bond N3-H···N17 2.23 Å", "relative_energy_ev": 0.048}
{"conformer": "3", "shape": "O1-C2-N3-C4 16°; C2-N3-C4-C5 -156°; O1-C2-C14-C15 -86°; C16-N17-C18-C19 35°; N17-C18-C19-O20 59°; hydrogen bond N3-H···N17 2.15 Å", "relative_energy_ev": 0.122}
{"conformer": "4", "shape": "O1-C2-N3-C4 15°; C2-N3-C4-C5 -125°; O1-C2-C14-C15 -85°; C16-N17-C18-C19 -76°; N17-C18-C19-O20 64°; hydrogen bond N3-H···N17 2.20 Å", "relative_energy_ev": 0.282}
{"conformer": "5", "shape": "O1-C2-N3-C4 175°; C2-N3-C4-C5 -137°; O1-C2-C14-C15 19°; C16-N17-C18-C19 174°; N17-C18-C19-O20 -42°; hydrogen bond O20-H···N17 2.05 Å", "relative_energy_ev": 0.351}